## Tautomers (calculated, gas phase, 298.15 K, ±0.018 eV)

tautomer A,tautomer B,ΔH (A to B) (eV),ΔG (A to B) (eV)
NCC(=O)NCB(O)O,NC=C(O)NCB(O)O,1.246,1.235
NCC(=O)NCB(O)O,NCC(O)=NCB(O)O,0.640,0.625
NCC(=O)NCB(O)O,N=CC(O)NCB(O)O,1.231,1.209
NCC(=O)NCBr,NCC(O)=NCBr,0.599,0.613
NCC(=O)NCBr,N=CC(O)NCBr,0.927,0.942
NCC(=O)NCBr,NC=C(O)NCBr,0.849,0.871
NCC(=O)NCC1CC1,NCC(O)=NCC1CC1,0.596,0.617
NCC(=O)NCC1CC1,N=CC(O)NCC1CC1,1.052,1.057
NCC(=O)NCC1CC1,NC=C(O)NCC1CC1,1.143,1.144
NCC(=O)NCC1CCC1,N=CC(O)NCC1CCC1,1.019,1.033
NCC(=O)NCC1CCC1,NCC(O)=NCC1CCC1,0.586,0.604
NCC(=O)NCC1CCC1,NC=C(O)NCC1CCC1,0.948,0.966
NCC(=O)NCCCO,N=CC(O)NCCCO,1.280,1.229
NCC(=O)NCCCO,NC=C(O)NCCCO,1.196,1.211
NCC(=O)NCCCO,NCC(O)=NCCCO,0.662,0.641
NCC(=O)NCCCl,N=CC(O)NCCCl,1.031,1.042
NCC(=O)NCCCl,NCC(O)=NCCCl,0.596,0.590
NCC(=O)NCCCl,NC=C(O)NCCCl,0.977,0.998
NCC(=O)NCCl,N=CC(O)NCCl,0.939,0.956
NCC(=O)NCCl,NC=C(O)NCCl,0.862,0.888
NCC(=O)NCCl,NCC(O)=NCCl,0.723,0.731
NCC(=O)NCOC(F)(F)F,NCC(O)=NCOC(F)(F)F,0.587,0.593
NCC(=O)NCOC(F)(F)F,NC=C(O)NCOC(F)(F)F,0.902,0.915
NCC(=O)NCOC(F)(F)F,N=CC(O)NCOC(F)(F)F,0.987,0.992